# Computed proton affinities (gas phase, 298.15 K, ±0.5 kcal/mol)

## COCC=C(C)OC

ion formed,atom,proton affinity (kcal/mol)
COCC=C(C)[OH+]C,O,209.2
COC(C)=CC[OH+]C,O,208.4

## N#Cc1cccc(NCCl)c1

ion formed,atom,proton affinity (kcal/mol)
N#Cc1cccc([NH2+]CCl)c1,N,198.4
[NH+]#Cc1cccc(NCCl)c1,N,196.7

## C=CC(NC=Cc1ccc(F)cc1)SC

ion formed,atom,proton affinity (kcal/mol)
C=CC([NH2+]C=Cc1ccc(F)cc1)SC,N,217.4

## NCc1ccc2ccc(Br)cc2n1

ion formed,atom,proton affinity (kcal/mol)
NCc1ccc2ccc(Br)cc2[nH+]1,N,235.4
[NH3+]Cc1ccc2ccc(Br)cc2n1,N,227.8

## N#CN1CCC(N)CC1

ion formed,atom,proton affinity (kcal/mol)
N#CN1CCC([NH3+])CC1,N,211.7
[NH+]#CN1CCC(N)CC1,N,211.7
N#C[NH+]1CCC(N)CC1,N,203.6